Bond strengths, calculated (gas phase, 298.15 K, some bonds left out, ±2 kJ/mol)

**OCC(S)Br**

bond: radicals formed | bond dissociation enthalpy (kJ/mol)
C-Br: OC[CH]S + [Br] | 267.2
C-S: OC[CH]Br + [SH] | 309.7
C-C: [CH2]O + S[CH]Br | 347.4
S-H: OCC([S])Br + [H] | 369.4
C-H: OC[C](S)Br + [H] | 394.7
C-H: O[CH]C(S)Br + [H] | 394.9
C-O: [OH] + [CH2]C(S)Br | 395.0
O-H: [O]CC(S)Br + [H] | 450.7

**N#CC1CC=CCC1**

C-H: N#CC1C[CH]C=CC1 + [H] | 352.2
C-H: N#CC1[CH]C=CCC1 + [H] | 357.7
C-H: N#C[C]1CC=CCC1 + [H] | 378.4
C-H: N#CC1[CH]CC=CC1 + [H] | 418.5
C-H: N#CC1CC=[C]CC1 + [H] | 460.4
C-H: N#CC1C[C]=CCC1 + [H] | 460.6
C-C: [C]#N + [CH]1CC=CCC1 | 502.5

**FC(F)(F)C1CCN(Br)CC1**

Br-N: FC(F)(F)C1CC[N]CC1 + [Br] | 205.1
C-H: FC(F)(F)[C]1CCN(Br)CC1 + [H] | 418.6
C-C: F[C](F)F + BrN1CC[CH]CC1 | 420.5
C-H: FC(F)(F)C1[CH]CN(Br)CC1 + [H] | 424.4
C-F: [F] + F[C](F)C1CCN(Br)CC1 | 534.2

**C=CCOC(=O)NCC1CC1**

C-O: [CH2]C=C + [O]C(=O)NCC1CC1 | 308.0
C-H: C=C[CH]OC(=O)NCC1CC1 + [H] | 345.6
C-H: C=CCOC(=O)N[CH]C1CC1 + [H] | 388.3
C-C: [CH2]NC(=O)OCC=C + [CH]1CC1 | 389.5
C-N: C=CCOC([NH])=O + [CH2]C1CC1 | 393.2
C-C: [CH]=C + [CH2]OC(=O)NCC1CC1 | 414.7
C-O: C=CC[O] + O=[C]NCC1CC1 | 415.3
C-N: C=CCO[C]=O + [NH]CC1CC1 | 425.6
C-H: C=CCOC(=O)NC[C]1CC1 + [H] | 447.1
N-H: C=CCOC(=O)[N]CC1CC1 + [H] | 450.6
C-H: C=CCOC(=O)NCC1[CH]C1 + [H] | 456.7
C-H: C=[C]COC(=O)NCC1CC1 + [H] | 459.6
C-H: [CH]=CCOC(=O)NCC1CC1 + [H] | 465.2

**c1cnc(-c2ccco2)nc1**

C-H: [c]1ccnc(-c2ccco2)n1 + [H] | 445.1
C-H: [c]1cnc(-c2ccco2)nc1 + [H] | 480.6
C-H: [c]1ccc(-c2ncccn2)o1 + [H] | 500.9
C-H: [c]1coc(-c2ncccn2)c1 + [H] | 502.0
C-H: [c]1ccoc1-c1ncccn1 + [H] | 505.4
C-C: [c]1ncccn1 + [c]1ccco1 | 519.9

**CC(C)c1cnccc1Cl**

C-C: [CH3] + C[CH]c1cnccc1Cl | 320.1
C-H: C[C](C)c1cnccc1Cl + [H] | 379.1
C-Cl: CC(C)c1[c]ccnc1 + [Cl] | 398.5
C-H: [CH2]C(C)c1cnccc1Cl + [H] | 424.6
C-C: C[CH]C + Clc1[c]cncc1 | 431.8
C-H: CC(C)c1[c]nccc1Cl + [H] | 443.9
C-H: CC(C)c1cn[c]cc1Cl + [H] | 450.9
C-H: CC(C)c1cnc[c]c1Cl + [H] | 478.9